Calculated deprotonation enthalpies (isolated molecules, 298.15 K, machine-learned potential, ±0.6 kcal/mol):

**CC(=O)Oc1ccc2nc(C(C)=O)[nH]c2c1**

ion formed: atom | deprotonation enthalpy (kcal/mol)
CC(=O)Oc1ccc2nc(C(C)=O)[n-]c2c1: N | 333.2
[CH2-]C(=O)c1nc2ccc(OC(C)=O)cc2[nH]1: C | 350.4
[CH2-]C(=O)Oc1ccc2nc(C(C)=O)[nH]c2c1: C | 356.1

**CC(=O)Oc1ccc2nc(C(C)C)[nH]c2c1**

CC(=O)Oc1ccc2nc(C(C)C)[n-]c2c1: N | 335.3
[CH2-]C(=O)Oc1ccc2nc(C(C)C)[nH]c2c1: C | 361.7

**CC(=O)Oc1ccc2nc(C(F)(F)F)[nH]c2c1**

CC(=O)Oc1ccc2nc(C(F)(F)F)[n-]c2c1: N | 324.4
[CH2-]C(=O)Oc1ccc2nc(C(F)(F)F)[nH]c2c1: C | 355.3

**CC(=O)Oc1ccc2nc(C)[nH]c2c1**

CC(=O)Oc1ccc2nc(C)[n-]c2c1: N | 336.5
[CH2-]C(=O)Oc1ccc2nc(C)[nH]c2c1: C | 361.8

**CC(=O)Oc1ccc2nc(Cl)[nH]c2c1**

CC(=O)Oc1ccc2nc(Cl)[n-]c2c1: N | 327.1
[CH2-]C(=O)Oc1ccc2nc(Cl)[nH]c2c1: C | 357.9

**CC(=O)Oc1ccc2nc(F)[nH]c2c1**

CC(=O)Oc1ccc2nc(F)[n-]c2c1: N | 326.3
[CH2-]C(=O)Oc1ccc2nc(F)[nH]c2c1: C | 358.6

**CC(=O)Oc1ccc2nc(N(C)C)[nH]c2c1**

CC(=O)Oc1ccc2nc(N(C)C)[n-]c2c1: N | 334.0
[CH2-]C(=O)Oc1ccc2nc(N(C)C)[nH]c2c1: C | 363.4

**CC(=O)Oc1ccc2nc(S(C)(=O)=O)[nH]c2c1**

CC(=O)Oc1ccc2nc(S(C)(=O)=O)[n-]c2c1: N | 324.0
[CH2-]S(=O)(=O)c1nc2ccc(OC(C)=O)cc2[nH]1: C | 353.2
[CH2-]C(=O)Oc1ccc2nc(S(C)(=O)=O)[nH]c2c1: C | 354.3

**CC(=O)Oc1ccc2nc([N+](=O)[O-])[nH]c2c1**

CC(=O)Oc1ccc2nc([N+](=O)[O-])[n-]c2c1: N | 321.0
[CH2-]C(=O)Oc1ccc2nc([N+](=O)[O-])[nH]c2c1: C | 351.2

**CC(=O)Oc1nc2ccc(C#N)cc2[nH]1**

CC(=O)Oc1nc2ccc(C#N)cc2[n-]1: N | 321.3
[CH2-]C(=O)Oc1nc2ccc(C#N)cc2[nH]1: C | 338.6

**CC(=O)Oc1nc2ccc(C(C)(C)C)cc2[nH]1**

CC(=O)Oc1nc2ccc(C(C)(C)C)cc2[n-]1: N | 332.5
[CH2-]C(=O)Oc1nc2ccc(C(C)(C)C)cc2[nH]1: C | 347.5

**CC(=O)Oc1nc2ccc(C(F)(F)F)cc2[nH]1**

CC(=O)Oc1nc2ccc(C(F)(F)F)cc2[n-]1: N | 324.5
[CH2-]C(=O)Oc1nc2ccc(C(F)(F)F)cc2[nH]1: C | 341.2